A distorted molecule: computed positions (Å), relaxed positions (Å), forces (eV/Å, ±0.009) and work on the way back, half of force times distance (eV); atoms in the order of the SMILES, hydrogens last

CC(=O)N(CN)C(=O)O

Positions:
C1 0.696 0.504 1.935
C2 -0.403 0.482 1.042
O3 -1.711 0.404 1.453
N4 -0.293 0.079 -0.233
C5 0.888 0.239 -0.880
N6 1.492 -1.266 -1.293
C7 -1.471 -0.098 -1.139
O8 -1.410 -0.158 -2.163
O9 -2.689 0.179 -0.736
H10 1.272 1.376 1.561
H11 1.390 -0.467 1.681
H12 0.386 0.439 2.976
H13 0.982 0.736 -1.882
H14 1.530 0.543 -0.261
H15 1.264 -1.856 -0.607
H16 0.794 -1.426 -2.078
H17 -2.575 0.328 0.423

Relaxed positions:
C1 0.707 0.409 1.918
C2 -0.538 0.355 1.076
O3 -1.640 0.430 1.616
N4 -0.397 0.224 -0.284
C5 0.927 0.138 -0.944
N6 1.356 -1.175 -1.315
C7 -1.498 0.061 -1.177
O8 -1.293 -0.145 -2.342
O9 -2.698 0.145 -0.644
H10 1.243 1.342 1.749
H11 1.383 -0.414 1.699
H12 0.395 0.363 2.955
H13 0.856 0.743 -1.842
H14 1.653 0.591 -0.280
H15 1.416 -1.798 -0.522
H16 0.721 -1.571 -1.994
H17 -2.593 0.296 0.329

Forces:
C1 3.344 -1.381 -0.345
C2 -9.014 -3.466 -0.205
O3 5.081 1.292 0.681
N4 -2.305 1.179 0.118
C5 0.182 -5.695 -6.851
N6 -1.149 5.436 -4.535
C7 -4.526 4.026 21.987
O8 5.915 -3.412 -26.684
O9 -0.999 0.191 6.577
H10 0.256 -0.246 1.292
H11 -1.633 2.347 0.685
H12 0.172 0.591 -0.218
H13 -0.881 -0.125 1.240
H14 5.147 2.794 4.341
H15 -1.241 -2.774 3.435
H16 1.362 -0.369 1.167
H17 0.288 -0.385 -2.687

Work:
C1 0.087
C2 0.825
O3 0.253
N4 0.202
C5 0.510
N6 0.375
C7 -0.037
O8 2.712
O9 0.304
H10 0.122
H11 0.074
H12 -0.019
H13 0.080
H14 0.342
H15 -0.029
H16 0.026
H17 0.130

Sum of the work: 5.958 eV. Energy above the relaxed shape: 5.880 eV